# Electron affinities of radicals (computed, gas phase, 298.15 K, from a machine-learned potential, ±2 kJ/mol)

radical,anion,electron affinity (kJ/mol)
[O]B(O)C#CCc1cn[nH]n1,[O-]B(O)C#CCc1cn[nH]n1,334
OB(O)C#CCC1=N[N]N=C1,OB(O)C#CCc1cn[n-]n1,355